Calculated tautomers (isolated molecules, 298.15 K, ±0.4 to 0.9 kcal/mol)

{"tautomer_a": "OCCC1=C(O)OCC1", "tautomer_b": "O=C1OCCC1CCO", "delta_h_a_to_b_kcal_per_mol": -22.7, "delta_g_a_to_b_kcal_per_mol": -22.6}
{"tautomer_a": "C=C(O)N(C)c1nnns1", "tautomer_b": "CC(=O)N(C)c1nnns1", "delta_h_a_to_b_kcal_per_mol": -23.8, "delta_g_a_to_b_kcal_per_mol": -24.3}
{"tautomer_a": "C=CC(O)=Cc1ccc(Cl)cc1", "tautomer_b": "C=CC(=O)Cc1ccc(Cl)cc1", "delta_h_a_to_b_kcal_per_mol": -4.6, "delta_g_a_to_b_kcal_per_mol": -4.9}
{"tautomer_a": "CN=C(O)C[Si](C)(C)C", "tautomer_b": "CNC(=O)C[Si](C)(C)C", "delta_h_a_to_b_kcal_per_mol": -13.1, "delta_g_a_to_b_kcal_per_mol": -14.0}
{"tautomer_a": "CNC(O)=C[Si](C)(C)C", "tautomer_b": "CNC(=O)C[Si](C)(C)C", "delta_h_a_to_b_kcal_per_mol": -22.0, "delta_g_a_to_b_kcal_per_mol": -23.3}
{"tautomer_a": "C=C(O)OCSCCC", "tautomer_b": "CCCSCOC(C)=O", "delta_h_a_to_b_kcal_per_mol": -26.4, "delta_g_a_to_b_kcal_per_mol": -27.1}
{"tautomer_a": "N#Cc1ccc(C=[N+]([O-])O)cc1", "tautomer_b": "N#Cc1ccc(C[N+](=O)[O-])cc1", "delta_h_a_to_b_kcal_per_mol": -6.5, "delta_g_a_to_b_kcal_per_mol": -6.8}
{"tautomer_a": "CCOC1=CC(=O)C(Br)C(P(C)C)=C1", "tautomer_b": "CCOc1cc(O)c(Br)c(P(C)C)c1", "delta_h_a_to_b_kcal_per_mol": -15.0, "delta_g_a_to_b_kcal_per_mol": -14.8}
{"tautomer_a": "COc1ccc(C(O)C=CO)cc1", "tautomer_b": "COc1ccc(C(O)CC=O)cc1", "delta_h_a_to_b_kcal_per_mol": -7.5, "delta_g_a_to_b_kcal_per_mol": -7.8}
{"tautomer_a": "CC(C)=C1Nc2ccc(Br)cc2N1", "tautomer_b": "CC(C)c1nc2ccc(Br)cc2[nH]1", "delta_h_a_to_b_kcal_per_mol": -20.7, "delta_g_a_to_b_kcal_per_mol": -19.0}
{"tautomer_a": "CC(C)c1nc2cc(Br)ccc2[nH]1", "tautomer_b": "CC(C)c1nc2ccc(Br)cc2[nH]1", "delta_h_a_to_b_kcal_per_mol": 0.0, "delta_g_a_to_b_kcal_per_mol": 0.0}
{"tautomer_a": "CON1CC(N(C)C)C=C1O", "tautomer_b": "CON1CC(N(C)C)CC1=O", "delta_h_a_to_b_kcal_per_mol": -20.0, "delta_g_a_to_b_kcal_per_mol": -20.2}
{"tautomer_a": "FC(F)(F)c1ccc(COC(S)C=S)cc1", "tautomer_b": "FC(F)(F)c1ccc(COC(=S)CS)cc1", "delta_h_a_to_b_kcal_per_mol": -16.6, "delta_g_a_to_b_kcal_per_mol": -16.4}
{"tautomer_a": "FC(F)(F)c1ccc(COC(S)=CS)cc1", "tautomer_b": "FC(F)(F)c1ccc(COC(=S)CS)cc1", "delta_h_a_to_b_kcal_per_mol": -12.3, "delta_g_a_to_b_kcal_per_mol": -11.9}
{"tautomer_a": "COC(=O)N(CCO)CN=c1c(OC)c[nH]c2ncoc12", "tautomer_b": "COC(=O)N(CCO)CNc1c(OC)cnc2ncoc12", "delta_h_a_to_b_kcal_per_mol": -15.7, "delta_g_a_to_b_kcal_per_mol": -15.8}